Conformers, calculated (gas phase, atoms numbered as in the SMILES, hydrogens last, ±0.4 kJ/mol)

CN(C)C[C@](N)(O)[C@@H]1CO1

| conformer | shape | energy above the lowest (kJ/mol) |
| --- | --- | --- |
| 1 | C1-N2-C4-C5 94°; N2-C4-C5-N6 163°; C4-C5-N6-H19 180°; C4-C5-O7-H21 -37°; C4-C5-C8-C9 152°; hydrogen bond O7-H···N2 2.08 Å | 0.00 |
| 2 | C1-N2-C4-C5 133°; N2-C4-C5-N6 69°; C4-C5-N6-H19 -68°; C4-C5-O7-H21 47°; C4-C5-C8-C9 -86°; hydrogen bond O7-H···N2 2.22 Å | 5.27 |
| 3 | C1-N2-C4-C5 100°; N2-C4-C5-N6 170°; C4-C5-N6-H19 173°; C4-C5-O7-H21 -40°; C4-C5-C8-C9 -82°; hydrogen bond O7-H···N2 2.16 Å | 5.51 |
| 4 | C1-N2-C4-C5 152°; N2-C4-C5-N6 -173°; C4-C5-N6-H19 173°; C4-C5-O7-H21 -175°; C4-C5-C8-C9 -94° | 8.00 |
| 5 | C1-N2-C4-C5 -78°; N2-C4-C5-N6 98°; C4-C5-N6-H19 -60°; C4-C5-O7-H21 7°; C4-C5-C8-C9 135°; hydrogen bond O7-H···N2 1.96 Å | 8.68 |

CN(C)C[C@](N)(O)F

| conformer | shape | energy above the lowest (kJ/mol) |
| --- | --- | --- |
| 1 | C1-N2-C4-C5 -148°; N2-C4-C5-N6 165°; C4-C5-N6-H17 -167°; C4-C5-O7-H19 -32°; hydrogen bond O7-H···N2 2.06 Å | 0.00 |
| 2 | C1-N2-C4-C5 -153°; N2-C4-C5-N6 165°; C4-C5-N6-H17 -80°; C4-C5-O7-H19 -28°; hydrogen bond O7-H···N2 2.03 Å | 3.84 |
| 3 | C1-N2-C4-C5 -149°; N2-C4-C5-N6 51°; C4-C5-N6-H17 77°; C4-C5-O7-H19 163° | 9.40 |
| 4 | C1-N2-C4-C5 -85°; N2-C4-C5-N6 -51°; C4-C5-N6-H17 162°; C4-C5-O7-H19 104° | 9.63 |

CN(C)C[C@](N)(O)[S@@](C)=O

| conformer | shape | energy above the lowest (kJ/mol) |
| --- | --- | --- |
| 1 | C1-N2-C4-C5 -160°; N2-C4-C5-N6 -81°; C4-C5-N6-H19 -66°; C4-C5-O7-H21 -162°; C4-C5-S8-C9 55°; hydrogen bond O7-H···O10 2.06 Å | 0.00 |
| 2 | C1-N2-C4-C5 80°; N2-C4-C5-N6 49°; C4-C5-N6-H19 -47°; C4-C5-O7-H21 -159°; C4-C5-S8-C9 54°; hydrogen bond O7-H···O10 2.00 Å | 1.94 |
| 3 | C1-N2-C4-C5 102°; N2-C4-C5-N6 157°; C4-C5-N6-H19 -162°; C4-C5-O7-H21 -25°; C4-C5-S8-C9 176°; hydrogen bond O7-H···N2 1.96 Å | 3.56 |
| 4 | C1-N2-C4-C5 -153°; N2-C4-C5-N6 45°; C4-C5-N6-H19 88°; C4-C5-O7-H21 150°; C4-C5-S8-C9 169°; hydrogen bond N6-H···O10 2.17 Å; hydrogen bond N6-H···N2 2.30 Å | 5.95 |
| 5 | C1-N2-C4-C5 -79°; N2-C4-C5-N6 -176°; C4-C5-N6-H19 173°; C4-C5-O7-H21 -174°; C4-C5-S8-C9 70°; hydrogen bond O7-H···O10 2.25 Å | 9.04 |

CN(C)C[C@](N)(O)[SiH3]

| conformer | shape | energy above the lowest (kJ/mol) |
| --- | --- | --- |
| 1 | C1-N2-C4-C5 -143°; N2-C4-C5-N6 167°; C4-C5-N6-H17 -177°; C4-C5-O7-H19 -38°; hydrogen bond O7-H···N2 2.14 Å | 0.00 |
| 2 | C1-N2-C4-C5 127°; N2-C4-C5-N6 66°; C4-C5-N6-H17 -175°; C4-C5-O7-H19 50°; hydrogen bond O7-H···N2 2.29 Å | 2.04 |
| 3 | C1-N2-C4-C5 145°; N2-C4-C5-N6 76°; C4-C5-N6-H17 68°; C4-C5-O7-H19 35°; hydrogen bond O7-H···N2 2.05 Å | 6.73 |

COC(=O)[C@](N)(O)CC(F)(F)F

| conformer | shape | energy above the lowest (kJ/mol) |
| --- | --- | --- |
| 1 | C1-O2-C3-O4 -2°; O2-C3-C5-N6 -95°; C3-C5-N6-H16 -179°; C3-C5-O7-H18 37°; C3-C5-C8-C9 173°; hydrogen bond O7-H···O4 2.21 Å | 0.00 |
| 2 | C1-O2-C3-O4 3°; O2-C3-C5-N6 -62°; C3-C5-N6-H16 49°; C3-C5-O7-H18 -2°; C3-C5-C8-C9 55°; hydrogen bond O7-H···O4 2.02 Å | 0.51 |
| 3 | C1-O2-C3-O4 0°; O2-C3-C5-N6 64°; C3-C5-N6-H16 -58°; C3-C5-O7-H18 57°; C3-C5-C8-C9 174° | 2.51 |
| 4 | C1-O2-C3-O4 2°; O2-C3-C5-N6 1°; C3-C5-N6-H16 -54°; C3-C5-O7-H18 -44°; C3-C5-C8-C9 -69° | 3.99 |
| 5 | C1-O2-C3-O4 -1°; O2-C3-C5-N6 109°; C3-C5-N6-H16 174°; C3-C5-O7-H18 52°; C3-C5-C8-C9 68° | 4.61 |

COC(=O)[C@](N)(O)CCN

| conformer | shape | energy above the lowest (kJ/mol) |
| --- | --- | --- |
| 1 | C1-O2-C3-O4 7°; O2-C3-C5-N6 -63°; C3-C5-N6-H14 55°; C3-C5-O7-H16 5°; C3-C5-C8-C9 60°; hydrogen bond O7-H···O4 2.00 Å | 0.00 |
| 2 | C1-O2-C3-O4 3°; O2-C3-C5-N6 -172°; C3-C5-N6-H14 94°; C3-C5-O7-H16 138°; C3-C5-C8-C9 -60°; hydrogen bond N6-H···N10 2.12 Å | 0.10 |
| 3 | C1-O2-C3-O4 2°; O2-C3-C5-N6 174°; C3-C5-N6-H14 137°; C3-C5-O7-H16 100°; C3-C5-C8-C9 -178°; hydrogen bond N6-H···N10 2.11 Å; hydrogen bond N6-H···O4 2.16 Å | 1.92 |
| 4 | C1-O2-C3-O4 -3°; O2-C3-C5-N6 36°; C3-C5-N6-H14 88°; C3-C5-O7-H16 147°; C3-C5-C8-C9 -64°; hydrogen bond N6-H···N10 2.09 Å | 2.81 |
| 5 | C1-O2-C3-O4 0°; O2-C3-C5-N6 -36°; C3-C5-N6-H14 35°; C3-C5-O7-H16 -83°; C3-C5-C8-C9 49°; hydrogen bond O7-H···N10 1.93 Å | 4.79 |